# Calculated tautomers (gas phase, 298.15 K, ±1.5 kJ/mol)

tautomer A,tautomer B,ΔH (A to B) (kJ/mol),ΔG (A to B) (kJ/mol)
O=[N+]([O-])C(O)C(O)=CO,O=CC(O)C(O)[N+](=O)[O-],-22.6,-21.8
O=[N+]([O-])C(O)=C(O)CO,O=CC(O)C(O)[N+](=O)[O-],-22.0,-21.9
O=C(CO)C(O)=[N+]([O-])O,O=CC(O)C(O)[N+](=O)[O-],-17.5,-18.2
O=C(CO)C(O)[N+](=O)[O-],O=CC(O)C(O)[N+](=O)[O-],-0.5,0.0
FCC=CS,FCCC=S,3.2,3.4
C=CCC(=O)CCC,CC=CC(=O)CCC,-17.5,-18.6
C=CC=C(O)CCC,CC=CC(=O)CCC,-42.4,-44.4
CC=CC(O)=CCC,CC=CC(=O)CCC,-39.9,-41.1
C=CCC(O)=CCC,CC=CC(=O)CCC,-60.1,-61.4